## Tautomeric equilibria, calculated (gas phase, 298.15 K, ±0.02 eV)

| tautomer A | tautomer B | ΔH (A to B) (eV) | ΔG (A to B) (eV) |
| --- | --- | --- | --- |
| CC(=O)NN1CCN(C(C)C)CC1 | C=C(O)NN1CCN(C(C)C)CC1 | 1.002 | 1.030 |
| CC(=O)NN1CCN(C(C)C)CC1 | CC(O)=NN1CCN(C(C)C)CC1 | 0.195 | 0.226 |